# Vibrations, calculated (gas phase, harmonic)

## CC(C)[C@](O)(Cn1nnc(C#N)n1)NO, C7H12N6O2

Harmonic vibrations (cm^-1): 32, 43, 59, 95, 138, 152, 180, 191, 224, 240, 257, 295, 318, 345, 371, 396, 415, 456, 460, 490, 516, 557, 568, 596, 635, 714, 754, 773, 818, 850, 915, 936, 948, 983, 993, 1037, 1050, 1075, 1101, 1133, 1170, 1201, 1206, 1246, 1271, 1330, 1343, 1355, 1367, 1393, 1405, 1407, 1417, 1424, 1434, 1476, 1495, 1498, 1500, 1516, 1522, 1539, 2311, 3043, 3050, 3063, 3116, 3121, 3125, 3127, 3136, 3192, 3531, 3768, 3780
Zero-point energy: 134.4 kcal/mol
Entropy at 298.15 K (vibrations below 60 cm^-1 counted as 60): 504.8 J/(mol K)
Rotational constants (GHz): 1.022, 0.395, 0.332

## C1CC([C@H]2CO2)=NN1, C5H8N2O

Harmonic vibrations (cm^-1): 54, 127, 194, 230, 398, 472, 541, 602, 690, 780, 842, 864, 907, 925, 967, 1015, 1044, 1073, 1086, 1102, 1153, 1165, 1192, 1199, 1270, 1286, 1334, 1359, 1435, 1478, 1485, 1518, 1536, 1663, 3013, 3037, 3124, 3125, 3130, 3132, 3226, 3576
Zero-point energy: 83.4 kcal/mol
Entropy at 298.15 K (vibrations below 60 cm^-1 counted as 60): 352.4 J/(mol K)
Rotational constants (GHz): 5.318, 1.413, 1.229

## C#CNC(=O)c1nc(C(=O)OC#N)no1, C7H2N4O4

Harmonic vibrations (cm^-1): 30, 56, 60, 72, 84, 116, 154, 170, 215, 279, 292, 365, 423, 426, 453, 481, 508, 526, 554, 568, 633, 646, 693, 780, 803, 835, 888, 963, 969, 1015, 1041, 1071, 1160, 1213, 1345, 1424, 1513, 1538, 1601, 1802, 1880, 2225, 2323, 3470, 3590
Zero-point energy: 59.0 kcal/mol
Entropy at 298.15 K (vibrations below 60 cm^-1 counted as 60): 492.7 J/(mol K)
Rotational constants (GHz): 2.154, 0.247, 0.221

## COC(=O)NCc1nncc(N)c1N, C7H11N5O2

Harmonic vibrations (cm^-1): 29, 47, 103, 113, 143, 162, 184, 210, 262, 292, 303, 307, 329, 383, 473, 494, 497, 516, 532, 585, 605, 642, 700, 712, 734, 769, 794, 826, 890, 909, 920, 981, 1018, 1053, 1098, 1158, 1179, 1190, 1222, 1229, 1242, 1280, 1308, 1322, 1355, 1392, 1420, 1476, 1483, 1498, 1512, 1523, 1574, 1600, 1640, 1667, 1704, 1756, 3068, 3086, 3144, 3150, 3165, 3180, 3459, 3531, 3605, 3636, 3650
Zero-point energy: 125.8 kcal/mol
Entropy at 298.15 K (vibrations below 60 cm^-1 counted as 60): 478.0 J/(mol K)
Rotational constants (GHz): 1.324, 0.398, 0.345